Computed reaction enthalpies from bond strengths (isolated molecules, 298.15 K, bond dissociation enthalpies in kcal/mol, ±0.5 kcal/mol)

CC(C)c1csc(C#N)n1 + C → CC#N + CC(C)c1cscn1
Broken: C-C in CC(C)c1csc(C#N)n1 127.9, C-H in C 104.7
Formed: C-C in CC#N 122.3, C-H in CC(C)c1cscn1 111.1
ΔH = 232.6 - 233.4 = -0.8 kcal/mol